**Reaction energies, computed (gas phase, 298.15 K, ±0.4 to 1 kcal/mol)**

{"reaction": "COC(=O)Cc1ccc(C(F)(F)F)cc1 + O[N+](=O)[O-] -> COC(=O)Cc1ccc(C(F)(F)F)c([N+](=O)[O-])c1 + O", "type": "nitration of the aromatic ring with nitric acid", "heat_of_reaction_kcal_per_mol": -21.9}
{"reaction": "COC(=O)Cc1ccc(C(F)(F)F)cc1 + C -> COC(=O)Cc1ccc(C)cc1 + FC(F)F", "type": "exchange of groups with methane", "heat_of_reaction_kcal_per_mol": 5.4}
{"reaction": "COC(=O)Cc1ccc(C(F)(F)F)cc1 + O -> CO + O=C(O)Cc1ccc(C(F)(F)F)cc1", "type": "hydrolysis of the C(=O)-O bond", "heat_of_reaction_kcal_per_mol": 5.3}
{"reaction": "COC(=O)Cc1ccc(C(F)(F)F)cc1 + ClCl -> COC(=O)C(Cl)c1ccc(C(F)(F)F)cc1 + Cl", "type": "chlorination of a saturated carbon", "heat_of_reaction_kcal_per_mol": -24.8}
{"reaction": "CC(C)(C)CC(=O)NCC(F)(F)F + C -> CCNC(=O)CC(C)(C)C + FC(F)F", "type": "exchange of groups with methane", "heat_of_reaction_kcal_per_mol": 7.6}
{"reaction": "CC(C)(C)CC(=O)NCC(F)(F)F + O -> CC(C)(C)CC(=O)O + NCC(F)(F)F", "type": "hydrolysis of the C(=O)-N bond", "heat_of_reaction_kcal_per_mol": 4.0}
{"reaction": "CC(C)(C)CC(=O)NCC(F)(F)F + ClCl -> CC(C)(C)C(Cl)C(=O)NCC(F)(F)F + Cl", "type": "chlorination of a saturated carbon", "heat_of_reaction_kcal_per_mol": -28.8}
{"reaction": "CC(C)(C)CC(=O)NCC(F)(F)F + ClCl -> CC(C)(C)CC(=O)NC(Cl)C(F)(F)F + Cl", "type": "chlorination of a saturated carbon", "heat_of_reaction_kcal_per_mol": -26.3}
{"reaction": "O=CC=C=CCCl + OO -> O=C(O)C=C=CCCl + O", "type": "oxidation of the C(=O)-H group with hydrogen peroxide", "heat_of_reaction_kcal_per_mol": -86.0}
{"reaction": "O=CC=C=CCCl + BrBr -> O=CC=C(Br)C(Br)CCl", "type": "addition of bromine to the C=C bond", "heat_of_reaction_kcal_per_mol": -36.6}
{"reaction": "O=CC=C=CCCl + Br -> O=CC(Br)C=CCCl", "type": "addition of hydrogen bromide to the C=C bond", "heat_of_reaction_kcal_per_mol": -23.3}
{"reaction": "O=CC=C=CCCl + C=CC=C -> O=CC1CC=CCC1=CCCl", "type": "Diels-Alder reaction with 1,3-butadiene", "heat_of_reaction_kcal_per_mol": -48.5}
{"reaction": "COc1ccc(N)o1 + ClCl -> Nc1ccc(OCCl)o1 + Cl", "type": "chlorination of a saturated carbon", "heat_of_reaction_kcal_per_mol": -29.3}
{"reaction": "COc1ccc(N)o1 + ClCl -> COc1cc(Cl)c(N)o1 + Cl", "type": "chlorination of the aromatic ring", "heat_of_reaction_kcal_per_mol": -27.5}
{"reaction": "COc1ccc(N)o1 + O[N+](=O)[O-] -> COc1oc(N)cc1[N+](=O)[O-] + O", "type": "nitration of the aromatic ring with nitric acid", "heat_of_reaction_kcal_per_mol": -27.2}
{"reaction": "COc1ccc(N)o1 + O[N+](=O)[O-] -> COc1cc([N+](=O)[O-])c(N)o1 + O", "type": "nitration of the aromatic ring with nitric acid", "heat_of_reaction_kcal_per_mol": -35.6}
{"reaction": "ON=C(CB(O)O)Cc1ccccc1 + ClCl -> ON=C(CB(O)O)C(Cl)c1ccccc1 + Cl", "type": "chlorination of a saturated carbon", "heat_of_reaction_kcal_per_mol": -27.4}
{"reaction": "ON=C(CB(O)O)Cc1ccccc1 + O[N+](=O)[O-] -> O=[N+]([O-])c1ccccc1CC(CB(O)O)=NO + O", "type": "nitration of the aromatic ring with nitric acid", "heat_of_reaction_kcal_per_mol": -28.0}
{"reaction": "ON=C(CB(O)O)Cc1ccccc1 + C -> CB(O)O + CC(Cc1ccccc1)=NO", "type": "exchange of groups with methane", "heat_of_reaction_kcal_per_mol": 6.0}
{"reaction": "ON=C(CB(O)O)Cc1ccccc1 + ClCl -> ON=C(CB(O)O)Cc1cccc(Cl)c1 + Cl", "type": "chlorination of the aromatic ring", "heat_of_reaction_kcal_per_mol": -29.6}
{"reaction": "NC1CNc2nnoc21 + ClCl -> NC1(Cl)CNc2nnoc21 + Cl", "type": "chlorination of a saturated carbon", "heat_of_reaction_kcal_per_mol": -31.4}
{"reaction": "NC1CNc2nnoc21 + ClCl -> NC1c2onnc2NC1Cl + Cl", "type": "chlorination of a saturated carbon", "heat_of_reaction_kcal_per_mol": -31.3}
{"reaction": "C=CC1CN(C(F)(F)F)CCO1 + O -> OCCC1CN(C(F)(F)F)CCO1", "type": "addition of water to the C=C bond", "heat_of_reaction_kcal_per_mol": -7.8}
{"reaction": "C=CC1CN(C(F)(F)F)CCO1 + Cl -> CC(Cl)C1CN(C(F)(F)F)CCO1", "type": "addition of hydrogen chloride to the C=C bond", "heat_of_reaction_kcal_per_mol": -16.8}
{"reaction": "C=CC1CN(C(F)(F)F)CCO1 + C -> C=C + CC1CN(C(F)(F)F)CCO1", "type": "exchange of groups with methane", "heat_of_reaction_kcal_per_mol": 3.2}
{"reaction": "C=CC1CN(C(F)(F)F)CCO1 + C=CC=C -> FC(F)(F)N1CCOC(C2CC=CCC2)C1", "type": "Diels-Alder reaction with 1,3-butadiene", "heat_of_reaction_kcal_per_mol": -40.7}
{"reaction": "CCC=NCC + ClCl -> CCC=NCCCl + Cl", "type": "chlorination of a saturated carbon", "heat_of_reaction_kcal_per_mol": -28.8}
{"reaction": "CCC=NCC + C -> CC + CCC=NC", "type": "exchange of groups with methane", "heat_of_reaction_kcal_per_mol": 4.7}
{"reaction": "CCC=NCC + C -> C=NCC + CCC", "type": "exchange of groups with methane", "heat_of_reaction_kcal_per_mol": 8.4}
{"reaction": "CCC=NCC + [H][H] -> CCCNCC", "type": "hydrogenation of the C=N bond", "heat_of_reaction_kcal_per_mol": -19.2}
{"reaction": "C#CCOC(=O)NCCO + C -> C#CCOC(=O)NCC + CO", "type": "exchange of groups with methane", "heat_of_reaction_kcal_per_mol": 6.7}
{"reaction": "C#CCOC(=O)NCCO + O -> C#CCO + O=C(O)NCCO", "type": "hydrolysis of the C(=O)-O bond", "heat_of_reaction_kcal_per_mol": 2.5}
{"reaction": "C#CCOC(=O)NCCO + C -> C#CC + COC(=O)NCCO", "type": "exchange of groups with methane", "heat_of_reaction_kcal_per_mol": 0.1}
{"reaction": "C#CCOC(=O)NCCO + ClCl -> C#CCOC(=O)NCC(O)Cl + Cl", "type": "chlorination of a saturated carbon", "heat_of_reaction_kcal_per_mol": -33.5}
{"reaction": "COP(C)(=O)OCc1ccc(C)cc1 + C -> COP(C)(=O)OC + Cc1ccc(C)cc1", "type": "exchange of groups with methane", "heat_of_reaction_kcal_per_mol": 6.8}
{"reaction": "COP(C)(=O)OCc1ccc(C)cc1 + ClCl -> COP(C)(=O)OCc1ccc(CCl)cc1 + Cl", "type": "chlorination of a saturated carbon", "heat_of_reaction_kcal_per_mol": -27.3}
{"reaction": "COP(C)(=O)OCc1ccc(C)cc1 + ClCl -> Cc1ccc(COP(C)(=O)OCCl)cc1 + Cl", "type": "chlorination of a saturated carbon", "heat_of_reaction_kcal_per_mol": -28.6}
{"reaction": "COP(C)(=O)OCc1ccc(C)cc1 + O -> COP(C)(=O)O + Cc1ccc(CO)cc1", "type": "hydrolysis of the phosphate", "heat_of_reaction_kcal_per_mol": 4.1}
{"reaction": "C#Cc1cccnc1OS(C)(=O)=O + [H][H] -> C=Cc1cccnc1OS(C)(=O)=O", "type": "hydrogenation of the C#C bond to C=C", "heat_of_reaction_kcal_per_mol": -42.8}
{"reaction": "C#Cc1cccnc1OS(C)(=O)=O + O -> C#Cc1cccnc1O + CS(=O)(=O)O", "type": "hydrolysis of the sulfonate or sulfate", "heat_of_reaction_kcal_per_mol": -4.9}
{"reaction": "C#Cc1cccnc1OS(C)(=O)=O + O[N+](=O)[O-] -> C#Cc1cc([N+](=O)[O-])cnc1OS(C)(=O)=O + O", "type": "nitration of the aromatic ring with nitric acid", "heat_of_reaction_kcal_per_mol": -26.3}
{"reaction": "C#Cc1cccnc1OS(C)(=O)=O + O[N+](=O)[O-] -> C#Cc1c([N+](=O)[O-])ccnc1OS(C)(=O)=O + O", "type": "nitration of the aromatic ring with nitric acid", "heat_of_reaction_kcal_per_mol": -21.9}
{"reaction": "C#CN1CCC(N(C)C)CC1 + ClCl -> C#CN1CCC(Cl)(N(C)C)CC1 + Cl", "type": "chlorination of a saturated carbon", "heat_of_reaction_kcal_per_mol": -37.5}
{"reaction": "C#CN1CCC(N(C)C)CC1 + [H][H] -> C=CN1CCC(N(C)C)CC1", "type": "hydrogenation of the C#C bond to C=C", "heat_of_reaction_kcal_per_mol": -46.5}
{"reaction": "C#CN1CCC(N(C)C)CC1 + ClCl -> C#CN1CCC(N(C)C)CC1Cl + Cl", "type": "chlorination of a saturated carbon", "heat_of_reaction_kcal_per_mol": -33.7}